Computed reaction enthalpies from bond strengths (gas phase, 298.15 K, bond dissociation enthalpies in kJ/mol, from a machine-learned potential, ±2 kJ/mol):

BrN1CCCC1 + hydrogen fluoride, F → FC1CCN(Br)C1 + hydrogen, [H][H]; broken C-H in BrN1CCCC1 409.9, F-H in hydrogen fluoride, F 570.3; formed C-F in FC1CCN(Br)C1 468.7, H-H in hydrogen, [H][H] 435.4; ΔH 980.2 - 904.1 = 76.1 kJ/mol

C#CC1CCN(C#C)C1 + chlorine, ClCl → chloroacetylene, C#CCl + C#CN1CCC(Cl)C1; broken C-C in C#CC1CCN(C#C)C1 511.0, Cl-Cl in chlorine, ClCl 242.0; formed C-Cl in chloroacetylene, C#CCl 458.6, C-Cl in C#CN1CCC(Cl)C1 345.7; ΔH 753.0 - 804.3 = -51.3 kJ/mol

C#CC1CCN(C(C)=O)C1 + methane, C → ethane, CC + C#CC1CCN(C=O)C1; broken C-C in C#CC1CCN(C(C)=O)C1 367.3, C-H in methane, C 438.0; formed C-C in ethane, CC 376.5, C-H in C#CC1CCN(C=O)C1 393.2; ΔH 805.3 - 769.7 = 35.6 kJ/mol

C#CC1CCN(C(C)C)C1 + chloromethane, CCl → isobutane, CC(C)C + C#CC1CCN(Cl)C1; broken C-N in C#CC1CCN(C(C)C)C1 322.5, C-Cl in chloromethane, CCl 349.7; formed C-C in isobutane, CC(C)C 369.2, N-Cl in C#CC1CCN(Cl)C1 229.9; ΔH 672.2 - 599.1 = 73.1 kJ/mol